**Geometry, computed (gas phase, Å, at the energy minimum)**

17
C5H8ClNO2
C 1.136 0.669 1.541
O -0.104 1.058 -0.557
H 1.959 1.241 1.140
O -1.359 -0.691 -1.207
H -1.520 0.554 -3.457
C -0.809 0.345 -1.471
C -0.059 0.449 0.706
H -0.973 2.079 -2.702
Cl -0.445 -1.551 3.072
H -0.073 -2.407 0.910
C 0.538 -1.786 1.556
H 0.983 0.704 2.611
H 1.432 -2.305 1.881
H 0.209 0.893 -3.242
C -0.783 1.014 -2.809
N 0.895 -0.602 0.854
H -1.026 0.334 1.175

Structure: CC(=O)O[C@@H]1C[N@@]1CCl

17
C5H8ClNO2
H -1.643 1.107 0.532
H -0.983 -2.166 -2.008
H 1.637 -0.065 2.845
C -0.462 -1.308 -2.427
H 0.333 2.740 1.087
H 1.404 -0.768 1.217
Cl -0.011 -1.731 2.803
C 0.908 -0.376 2.104
C -0.744 -0.096 -1.595
H -0.789 -1.128 -3.444
H 0.603 -1.527 -2.407
H 1.433 1.471 0.337
C 0.504 1.702 0.845
N 0.021 0.726 1.842
O -0.346 -0.292 -0.313
C -0.613 0.784 0.554
O -1.252 0.925 -1.972

Structure: CC(=O)O[C@@H]1C[N@]1CCl

35
C9H21O4P
H -2.728 -0.838 2.489
C 0.569 -2.404 -1.305
H -2.761 0.932 2.403
H -0.581 -3.920 -0.236
P -0.521 2.482 0.864
H 0.534 -0.306 -0.847
H -3.427 -0.035 1.074
C -1.285 0.009 1.150
C 0.342 -1.249 -0.331
H 2.063 -1.324 -2.453
O -0.962 2.967 2.162
O 1.016 2.094 0.804
H -0.491 0.074 1.899
H 1.127 -3.848 0.201
C -1.055 -1.202 0.271
H -1.808 -1.194 -0.523
C -2.638 0.020 1.823
H -0.545 4.093 -2.221
H -0.185 -2.330 -2.096
H 2.033 3.892 1.042
H 2.118 -3.075 -2.670
H 2.894 2.406 1.506
H 1.598 3.054 2.549
H 0.620 2.853 -1.700
C 1.947 -2.281 -1.944
O -0.757 3.518 -0.291
C 0.422 -3.762 -0.629
H 0.634 -4.569 -1.330
H 1.082 -1.316 0.474
H 2.726 -2.351 -1.182
H -1.241 -2.088 0.881
H -1.076 2.407 -2.012
C -0.415 3.187 -1.641
C 1.939 2.921 1.526
O -1.189 1.182 0.294

Structure: COP(=O)(OC)O[C@@H](C)CCC(C)C

22
C8H12N2
C 1.898 -2.805 1.593
H -2.315 1.690 -2.526
C -1.488 1.782 -1.825
H 1.004 -3.195 1.124
H -2.790 0.657 0.245
C -2.454 -0.012 -0.558
C 1.746 0.887 0.800
H 0.612 2.541 -0.201
C 0.723 1.494 0.020
C 1.499 -0.467 0.854
H 3.134 -1.172 2.027
H -1.743 2.553 -1.086
H 2.516 -3.511 2.125
H -2.275 -0.996 -0.132
H 0.004 -1.599 -0.136
H 2.566 1.385 1.288
C -0.119 0.484 -0.391
H -3.247 -0.101 -1.298
N 0.350 -0.695 0.125
C 2.232 -1.508 1.531
N -1.250 0.489 -1.213
H -0.601 2.098 -2.368

Structure: C=Cc1ccc(N(C)C)[nH]1

28
C11H14O2S
C -0.867 0.181 -0.852
O -0.585 3.047 -1.510
H 1.633 -2.053 0.783
C -0.073 1.179 -0.032
O -1.805 0.550 -1.533
H -0.743 1.606 0.716
H 2.593 3.782 -2.325
C 2.053 3.106 -2.985
H 2.695 2.826 -3.815
H -0.617 -3.043 4.290
H -2.623 -1.631 0.778
H 0.560 -1.341 -1.191
C -0.581 -2.691 3.268
C 0.638 -2.584 2.610
C 0.445 2.318 -0.910
C -1.755 -2.347 2.606
H -1.125 -1.833 -1.442
H -1.250 2.407 -1.803
H -2.707 -2.430 3.112
H 1.554 -2.852 3.117
H 1.155 3.586 -3.360
C -0.456 -1.272 -0.793
H 0.754 0.694 0.483
C -0.488 -1.789 0.623
C 0.683 -2.133 1.294
H 1.009 3.024 -0.302
S 1.611 1.592 -2.117
C -1.708 -1.898 1.292

Structure: CS[C@@H](O)CC(=O)Cc1ccccc1

16
C4H9ClFN
F 2.540 1.151 -0.455
Cl -0.136 -1.410 -1.692
C 1.817 0.339 -1.314
C 0.677 -0.291 -0.543
C -1.474 0.108 0.753
C -0.298 0.725 0.011
H -0.803 -1.716 1.391
H -0.665 1.351 -0.805
H 1.074 -0.914 0.255
H -1.738 -0.966 2.473
N -1.007 -0.810 1.793
H 2.488 -0.421 -1.709
H 0.269 1.356 0.697
H -2.149 -0.367 0.036
H 1.436 0.956 -2.128
H -2.030 0.910 1.237

Structure: NCC[C@@H](Cl)CF